Calculated tautomeric equilibria (gas phase, 298.15 K, machine-learned potential, ±0.7 kcal/mol):

tautomer A                       tautomer B                       ΔH (A to B) (kcal/mol)  ΔG (A to B) (kcal/mol)
CCCC(=O)Nc1cccc(OC(C)=O)c1       C=C(O)Oc1cccc(N=C(O)CCC)c1       34.9                    35.2
CCCC(=O)Nc1cccc(OC(C)=O)c1       C=C(O)Oc1cccc(NC(O)=CCC)c1       48.8                    49.1
CCCC(=O)Nc1cccc(OC(C)=O)c1       C=C(O)Oc1cccc(NC(=O)CCC)c1       24.5                    24.9
CCCC(=O)Nc1cccc(OC(C)=O)c1       CCCC(O)=Nc1cccc(OC(C)=O)c1       10.0                    10.1
CCCC(=O)Nc1cccc([N+](=O)[O-])c1  CCC=C(O)Nc1cccc([N+](=O)[O-])c1  24.3                    23.7
CCCC(=O)Nc1cccc([N+](=O)[O-])c1  CCCC(O)=Nc1cccc([N+](=O)[O-])c1  10.1                    10.4
CCc1cccc(NC(=O)CBr)c1            CCc1cccc(NC(O)=CBr)c1            22.9                    22.9
CCc1cccc(NC(=O)CBr)c1            CCc1cccc(N=C(O)CBr)c1            11.9                    12.4